Calculated geometry and vibrations of CC(=O)/C=C/[Si](C)(C)C, C7H14OSi (gas phase, Å, at the energy minimum)

Frequencies (harmonic, cm-1): 32, 72, 94, 134, 148, 151, 168, 175, 186, 190, 192, 238, 277, 311, 465, 533, 537, 626, 678, 704, 704, 738, 752, 784, 818, 822, 866, 869, 888, 1012, 1030, 1048, 1216, 1287, 1289, 1290, 1297, 1316, 1397, 1458, 1460, 1461, 1470, 1471, 1478, 1478, 1487, 1635, 1736, 3028, 3029, 3030, 3048, 3110, 3111, 3113, 3115, 3115, 3116, 3117, 3120, 3157, 3166
Zero-point energy: 119.9 kcal/mol
Entropy at 298.15 K (vibrations below 60 cm^-1 counted as 60): 473.5 J/(mol K)
Rotational constants (GHz): 2.367, 0.613, 0.577

23
C7H14OSi
C 3.2030 -0.7110 1.4773
C 2.9237 -0.6030 -0.0001
O 3.8054 -0.7586 -0.8237
C 1.5437 -0.2986 -0.4562
C 0.4859 -0.1077 0.3478
Si -1.2421 0.2655 -0.2626
C -1.7845 1.8955 0.4686
C -1.2268 0.3530 -2.1242
C -2.3792 -1.0959 0.3199
H 2.5612 -1.4615 1.9373
H 3.0024 0.2408 1.9691
H 4.2441 -0.9820 1.6180
H 1.4529 -0.2432 -1.5357
H 0.6568 -0.1804 1.4202
H -1.1245 2.7048 0.1551
H -1.7757 1.8591 1.5587
H -2.7982 2.1465 0.1528
H -2.2301 0.5518 -2.5034
H -0.8852 -0.5843 -2.5647
H -0.5731 1.1501 -2.4801
H -2.0701 -2.0637 -0.0758
H -3.4036 -0.9112 -0.0069
H -2.3859 -1.1660 1.4086